# Calculated bond strengths of FC(F)(F)c1ncns1 (gas phase, 298.15 K, ±2 kJ/mol)

bond: radicals formed | bond dissociation enthalpy (kJ/mol)
- C-F: fluorine atom, [F] + F[C](F)c1ncns1 | 482.7
- C-C: F[C](F)F + [c]1ncns1 | 436.4
- C-H: FC(F)(F)c1n[c]ns1 + hydrogen atom, [H] | 476.8